## Conformers (computed, gas phase, atoms numbered as in the SMILES, hydrogens last, ±0.1 kcal/mol)

### C/C=C(/O)CNC(C)=O

conformer: shape, energy above the lowest (kcal/mol)
1: C2-C3-O4-H14 -176°; C2-C3-C5-N6 115°; C3-C5-N6-C7 79°; C5-N6-C7-C8 177°; hydrogen bond O4-H···O9 1.84 Å, 0.00
2: C2-C3-O4-H14 -176°; C2-C3-C5-N6 114°; C3-C5-N6-C7 78°; C5-N6-C7-C8 179°; hydrogen bond O4-H···O9 1.85 Å, 0.04
3: C2-C3-O4-H14 4°; C2-C3-C5-N6 -111°; C3-C5-N6-C7 94°; C5-N6-C7-C8 -173°, 2.22

### CCC1C=C1

1: C1-C2-C3-C4 147°, 0.00
2: C1-C2-C3-C4 -30°, 0.13

### NC[C@@H](C=O)Cc1ccncc1

1: H13-N1-C2-C3 64°; N1-C2-C3-C4 -70°; C2-C3-C4-O5 123°; C2-C3-C6-C7 62°; C3-C6-C7-C8 83°, 0.00
2: H13-N1-C2-C3 77°; N1-C2-C3-C4 -66°; C2-C3-C4-O5 -1°; C2-C3-C6-C7 173°; C3-C6-C7-C8 107°, 0.25
3: H13-N1-C2-C3 166°; N1-C2-C3-C4 61°; C2-C3-C4-O5 13°; C2-C3-C6-C7 175°; C3-C6-C7-C8 105°, 0.35
4: H13-N1-C2-C3 -74°; N1-C2-C3-C4 67°; C2-C3-C4-O5 2°; C2-C3-C6-C7 -55°; C3-C6-C7-C8 100°, 0.49
5: H13-N1-C2-C3 55°; N1-C2-C3-C4 -68°; C2-C3-C4-O5 101°; C2-C3-C6-C7 165°; C3-C6-C7-C8 91°, 0.62